Calculated reaction thermochemistry (gas phase, 298.15 K, ±2 kJ/mol)

{"reaction": "CC(C)(CCO)[N+](=O)[O-] + chlorine, ClCl → CC(C)(CC(O)Cl)[N+](=O)[O-] + hydrogen chloride, Cl", "type": "chlorination of a saturated carbon", "reaction_enthalpy_kj_per_mol": -141.1, "gibbs_energy_of_reaction_kj_per_mol": -138.5}
{"reaction": "CC(C)(CCO)[N+](=O)[O-] → CC(C)(CC=O)[N+](=O)[O-] + hydrogen, [H][H]", "type": "loss of hydrogen from the alcohol", "reaction_enthalpy_kj_per_mol": 75.6, "gibbs_energy_of_reaction_kj_per_mol": 37.5}
{"reaction": "CC(C)(CCO)[N+](=O)[O-] + methane, C → CC(C)[N+](=O)[O-] + 1-propanol, CCCO", "type": "exchange of groups with methane", "reaction_enthalpy_kj_per_mol": 23.8, "gibbs_energy_of_reaction_kj_per_mol": 9.0}
{"reaction": "CC(C)(CCO)[N+](=O)[O-] + 3 hydrogen, [H][H] → CC(C)(N)CCO + 2 water, O", "type": "reduction of the nitro group with hydrogen", "reaction_enthalpy_kj_per_mol": -439.4, "gibbs_energy_of_reaction_kj_per_mol": -425.3}
{"reaction": "CC(C)(CCO)[N+](=O)[O-] + chlorine, ClCl → CC(CCl)(CCO)[N+](=O)[O-] + hydrogen chloride, Cl", "type": "chlorination of a saturated carbon", "reaction_enthalpy_kj_per_mol": -109.0, "gibbs_energy_of_reaction_kj_per_mol": -107.7}
{"reaction": "CC(C)(CCO)[N+](=O)[O-] + methane, C → CCC(C)(C)[N+](=O)[O-] + methanol, CO", "type": "exchange of groups with methane", "reaction_enthalpy_kj_per_mol": 22.7, "gibbs_energy_of_reaction_kj_per_mol": 11.3}
{"reaction": "CC(C)(CCO)[N+](=O)[O-] → C=CC(C)(C)[N+](=O)[O-] + water, O", "type": "loss of water", "reaction_enthalpy_kj_per_mol": 43.6, "gibbs_energy_of_reaction_kj_per_mol": -5.4}
{"reaction": "CC(C)(CCl)C(=O)O + chlorine, ClCl → CC(C)(C(=O)O)C(Cl)Cl + hydrogen chloride, Cl", "type": "chlorination of a saturated carbon", "reaction_enthalpy_kj_per_mol": -110.4, "gibbs_energy_of_reaction_kj_per_mol": -106.9}
{"reaction": "CC(C)(CCl)C(=O)O + methanol, CO → COC(=O)C(C)(C)CCl + water, O", "type": "esterification with methanol", "reaction_enthalpy_kj_per_mol": -23.0, "gibbs_energy_of_reaction_kj_per_mol": -18.0}
{"reaction": "CC(C)(CCl)C(=O)O + water, O → CC(C)(CO)C(=O)O + hydrogen chloride, Cl", "type": "exchange of chlorine for hydroxyl", "reaction_enthalpy_kj_per_mol": 14.1, "gibbs_energy_of_reaction_kj_per_mol": 17.7}
{"reaction": "CC(C)(CCl)C(=O)O + methane, C → ethane, CC + CC(CCl)C(=O)O", "type": "exchange of groups with methane", "reaction_enthalpy_kj_per_mol": 19.2, "gibbs_energy_of_reaction_kj_per_mol": 13.2}
{"reaction": "CC(C)(CCl)C(=O)O + methane, C → CC(C)(C)C(=O)O + chloromethane, CCl", "type": "exchange of groups with methane", "reaction_enthalpy_kj_per_mol": 15.1, "gibbs_energy_of_reaction_kj_per_mol": 9.2}
{"reaction": "CC(C)(CCl)C(=O)O + methylamine, CN → CNC(=O)C(C)(C)CCl + water, O", "type": "condensation of the acid with methylamine", "reaction_enthalpy_kj_per_mol": -31.1, "gibbs_energy_of_reaction_kj_per_mol": -27.2}
{"reaction": "CC(C)(CCl)C(=O)O → CC(C)CCl + carbon dioxide, O=C=O", "type": "loss of carbon dioxide", "reaction_enthalpy_kj_per_mol": -28.0, "gibbs_energy_of_reaction_kj_per_mol": -74.1}
{"reaction": "CC(C)(CCl)C(=O)O + chlorine, ClCl → CC(CCl)(CCl)C(=O)O + hydrogen chloride, Cl", "type": "chlorination of a saturated carbon", "reaction_enthalpy_kj_per_mol": -117.6, "gibbs_energy_of_reaction_kj_per_mol": -114.7}
{"reaction": "CC(C)(CCl)C(N)=O + chlorine, ClCl → CC(C)(C(N)=O)C(Cl)Cl + hydrogen chloride, Cl", "type": "chlorination of a saturated carbon", "reaction_enthalpy_kj_per_mol": -111.9, "gibbs_energy_of_reaction_kj_per_mol": -108.4}
{"reaction": "CC(C)(CCl)C(N)=O + chlorine, ClCl → CC(CCl)(CCl)C(N)=O + hydrogen chloride, Cl", "type": "chlorination of a saturated carbon", "reaction_enthalpy_kj_per_mol": -111.4, "gibbs_energy_of_reaction_kj_per_mol": -107.9}
{"reaction": "CC(C)(CCl)C(N)=O + methane, C → CC(C)C(N)=O + chloroethane, CCCl", "type": "exchange of groups with methane", "reaction_enthalpy_kj_per_mol": 18.1, "gibbs_energy_of_reaction_kj_per_mol": 4.2}
{"reaction": "CC(C)(CCl)C(N)=O + water, O → CC(C)(CCl)C(=O)O + ammonia, N", "type": "hydrolysis of the C(=O)-N bond", "reaction_enthalpy_kj_per_mol": 5.6, "gibbs_energy_of_reaction_kj_per_mol": 5.3}
{"reaction": "CC(C)(CCl)C(N)=O + water, O → CC(C)(CO)C(N)=O + hydrogen chloride, Cl", "type": "exchange of chlorine for hydroxyl", "reaction_enthalpy_kj_per_mol": 16.1, "gibbs_energy_of_reaction_kj_per_mol": 17.7}
{"reaction": "CC(C)(CCl)C(N)=O + methane, C → CC(C)CCl + acetamide, CC(N)=O", "type": "exchange of groups with methane", "reaction_enthalpy_kj_per_mol": 15.0, "gibbs_energy_of_reaction_kj_per_mol": -1.7}
{"reaction": "CC(C)(CCl)C1CC1 + hydrogen, [H][H] → CCCC(C)(C)CCl", "type": "opening of the three-membered ring with hydrogen", "reaction_enthalpy_kj_per_mol": -153.0, "gibbs_energy_of_reaction_kj_per_mol": -120.7}
{"reaction": "CC(C)(CCl)C1CC1 + methane, C → isopropylcyclopropane, CC(C)C1CC1 + chloroethane, CCCl", "type": "exchange of groups with methane", "reaction_enthalpy_kj_per_mol": 16.5, "gibbs_energy_of_reaction_kj_per_mol": 5.8}
{"reaction": "CC(C)(CCl)C1CC1 + chlorine, ClCl → CC(CCl)(CCl)C1CC1 + hydrogen chloride, Cl", "type": "chlorination of a saturated carbon", "reaction_enthalpy_kj_per_mol": -120.2, "gibbs_energy_of_reaction_kj_per_mol": -117.1}
{"reaction": "CC(C)(CCl)C1CC1 + water, O → CC(C)(CO)C1CC1 + hydrogen chloride, Cl", "type": "exchange of chlorine for hydroxyl", "reaction_enthalpy_kj_per_mol": 24.6, "gibbs_energy_of_reaction_kj_per_mol": 27.2}
{"reaction": "CC(C)(CCl)C1CC1 + hydrogen, [H][H] → CC(C)C(C)(C)CCl", "type": "opening of the three-membered ring with hydrogen", "reaction_enthalpy_kj_per_mol": -151.0, "gibbs_energy_of_reaction_kj_per_mol": -115.9}
{"reaction": "CC(C)(CCl)C1CC1 + chlorine, ClCl → CC(C)(CCl)C1(Cl)CC1 + hydrogen chloride, Cl", "type": "chlorination of a saturated carbon", "reaction_enthalpy_kj_per_mol": -123.1, "gibbs_energy_of_reaction_kj_per_mol": -118.1}
{"reaction": "CC(C)(CCl)[N+](=O)[O-] + 3 hydrogen, [H][H] → CC(C)(N)CCl + 2 water, O", "type": "reduction of the nitro group with hydrogen", "reaction_enthalpy_kj_per_mol": -441.5, "gibbs_energy_of_reaction_kj_per_mol": -427.2}
{"reaction": "CC(C)(CCl)[N+](=O)[O-] + chlorine, ClCl → CC(CCl)(CCl)[N+](=O)[O-] + hydrogen chloride, Cl", "type": "chlorination of a saturated carbon", "reaction_enthalpy_kj_per_mol": -110.1, "gibbs_energy_of_reaction_kj_per_mol": -107.2}
{"reaction": "CC(C)(CCl)[N+](=O)[O-] + water, O → CC(C)(CO)[N+](=O)[O-] + hydrogen chloride, Cl", "type": "exchange of chlorine for hydroxyl", "reaction_enthalpy_kj_per_mol": 12.2, "gibbs_energy_of_reaction_kj_per_mol": 15.5}
{"reaction": "CC(C)(CCl)[N+](=O)[O-] + chlorine, ClCl → CC(C)(C(Cl)Cl)[N+](=O)[O-] + hydrogen chloride, Cl", "type": "chlorination of a saturated carbon", "reaction_enthalpy_kj_per_mol": -105.4, "gibbs_energy_of_reaction_kj_per_mol": -102.0}
{"reaction": "CC(C)(CCl)[N+](=O)[O-] + methane, C → CC(C)(C)[N+](=O)[O-] + chloromethane, CCl", "type": "exchange of groups with methane", "reaction_enthalpy_kj_per_mol": 9.3, "gibbs_energy_of_reaction_kj_per_mol": 3.4}
{"reaction": "CC(C)(CF)C(=O)O + methane, C → CC(C)C(=O)O + CCF", "type": "exchange of groups with methane", "reaction_enthalpy_kj_per_mol": 14.0, "gibbs_energy_of_reaction_kj_per_mol": 3.3}
{"reaction": "CC(C)(CF)C(=O)O + methanol, CO → COC(=O)C(C)(C)CF + water, O", "type": "esterification with methanol", "reaction_enthalpy_kj_per_mol": -21.0, "gibbs_energy_of_reaction_kj_per_mol": -16.0}
{"reaction": "CC(C)(CF)C(=O)O + chlorine, ClCl → CC(C)(C(=O)O)C(F)Cl + hydrogen chloride, Cl", "type": "chlorination of a saturated carbon", "reaction_enthalpy_kj_per_mol": -126.6, "gibbs_energy_of_reaction_kj_per_mol": -123.4}
{"reaction": "CC(C)(CF)C(=O)O → CC(C)CF + carbon dioxide, O=C=O", "type": "loss of carbon dioxide", "reaction_enthalpy_kj_per_mol": -25.8, "gibbs_energy_of_reaction_kj_per_mol": -71.5}
{"reaction": "CC(C)(CF)C(=O)O + methylamine, CN → CNC(=O)C(C)(C)CF + water, O", "type": "condensation of the acid with methylamine", "reaction_enthalpy_kj_per_mol": -31.5, "gibbs_energy_of_reaction_kj_per_mol": -27.4}
{"reaction": "CC(C)(CF)C(=O)O + chlorine, ClCl → CC(CF)(CCl)C(=O)O + hydrogen chloride, Cl", "type": "chlorination of a saturated carbon", "reaction_enthalpy_kj_per_mol": -115.4, "gibbs_energy_of_reaction_kj_per_mol": -113.1}
{"reaction": "CC(C)(CF)C(F)(F)F + chlorine, ClCl → CC(CF)(CCl)C(F)(F)F + hydrogen chloride, Cl", "type": "chlorination of a saturated carbon", "reaction_enthalpy_kj_per_mol": -106.9, "gibbs_energy_of_reaction_kj_per_mol": -103.9}
{"reaction": "CC(C)(CF)C(F)(F)F + chlorine, ClCl → CC(C)(C(F)Cl)C(F)(F)F + hydrogen chloride, Cl", "type": "chlorination of a saturated carbon", "reaction_enthalpy_kj_per_mol": -119.5, "gibbs_energy_of_reaction_kj_per_mol": -115.4}
{"reaction": "CC(C)(CF)C(F)(F)F + methane, C → CC(C)(C)CF + fluoroform, FC(F)F", "type": "exchange of groups with methane", "reaction_enthalpy_kj_per_mol": 30.1, "gibbs_energy_of_reaction_kj_per_mol": 23.0}
{"reaction": "CC(C)(CF)C(N)=O + methane, C → CC(C)CF + acetamide, CC(N)=O", "type": "exchange of groups with methane", "reaction_enthalpy_kj_per_mol": 19.2, "gibbs_energy_of_reaction_kj_per_mol": 2.4}
{"reaction": "CC(C)(CF)C(N)=O + methane, C → CC(C)(C)CF + formamide, NC=O", "type": "exchange of groups with methane", "reaction_enthalpy_kj_per_mol": 31.0, "gibbs_energy_of_reaction_kj_per_mol": 20.3}
{"reaction": "CC(C)(CF)C(N)=O + water, O → CC(C)(CF)C(=O)O + ammonia, N", "type": "hydrolysis of the C(=O)-N bond", "reaction_enthalpy_kj_per_mol": 7.4, "gibbs_energy_of_reaction_kj_per_mol": 6.8}
{"reaction": "CC(C)(CF)C(N)=O + chlorine, ClCl → CC(C)(C(N)=O)C(F)Cl + hydrogen chloride, Cl", "type": "chlorination of a saturated carbon", "reaction_enthalpy_kj_per_mol": -125.7, "gibbs_energy_of_reaction_kj_per_mol": -122.8}
{"reaction": "CC(C)(CF)C(N)=O + chlorine, ClCl → CC(CF)(CCl)C(N)=O + hydrogen chloride, Cl", "type": "chlorination of a saturated carbon", "reaction_enthalpy_kj_per_mol": -115.2, "gibbs_energy_of_reaction_kj_per_mol": -112.2}